# Geometry (computed, gas phase, Å, at the energy minimum)

## COC[C@H](OC(C)=O)c1cccs1, C9H12O3S

25
C9H12O3S
H 1.9090 -0.2185 0.7292
C -0.6566 2.9876 -2.0262
C -1.4315 -2.9063 -1.2943
H -2.4379 -3.2436 -1.5132
C 1.8548 -0.9454 3.2038
O -0.2569 -1.1715 -0.2480
H -1.0857 0.2774 0.9642
C -0.1815 0.1246 0.3775
O -2.4828 -0.9049 -0.4652
H 2.7415 -1.3032 2.6721
H 1.5815 -1.6646 3.9698
H 1.1919 1.0917 1.6908
C 1.0179 0.0840 1.2946
C -0.0892 1.2028 -0.6509
H -0.8565 -2.8283 -2.2152
H 1.1814 3.2657 -3.2034
C -1.0646 2.0954 -0.9981
S 1.3330 1.4454 -1.5930
H -2.0422 2.0889 -0.5407
O 0.7550 -0.8247 2.3311
H -0.9239 -3.6152 -0.6446
C -1.4884 -1.5621 -0.6338
H 2.0916 0.0127 3.6761
C 0.6214 2.7484 -2.4433
H -1.2813 3.7638 -2.4394

Rotational constants (GHz): 0.813, 0.538, 0.385

## COCC[C@H](CC#N)OC(C)=O, C8H13NO3

25
C8H13NO3
C -0.8353 0.2162 -1.2122
H -1.3658 -0.5735 -1.7401
H 2.9731 2.0527 -1.8207
O -1.2543 -0.9557 0.8742
H 0.8985 0.1639 1.7935
C 1.4615 1.5154 0.2276
C -0.2271 -0.3537 0.0680
H -0.3371 1.3448 1.3629
H 0.4842 -1.1215 -0.2250
H 1.9963 2.1537 0.9393
H 4.0187 0.6341 -1.5834
H -3.5940 -1.9992 1.4017
N -2.4512 2.2149 -0.7148
H -3.0639 -3.6682 1.0743
C -1.6915 -2.1679 0.4737
C 3.3865 1.3600 -1.0814
C -2.7485 -2.6841 1.4007
H -2.3592 -2.7279 2.4153
O 2.3623 0.6467 -0.4252
H 0.9844 2.1783 -0.5055
C -1.7477 1.3279 -0.9485
H -0.0313 0.5633 -1.8607
O -1.2759 -2.7336 -0.5048
C 0.4306 0.6833 0.9580
H 3.9868 1.9301 -0.3667

Rotational constants (GHz): 1.294, 0.539, 0.447

## COCC[C@H](CCO)OC(C)=O, C8H16O4

28
C8H16O4
O 2.0432 -1.1922 1.7908
H -1.0555 -1.2721 -1.8109
H -2.0814 -1.4922 -3.9526
H -1.6544 0.1432 3.1789
C 3.4504 0.7464 1.8368
H -2.1228 0.0934 -1.4547
C 0.1846 0.0255 0.2348
O -1.1234 0.2048 -3.2492
H -0.1712 1.5899 -1.1952
O -0.6660 -1.5355 2.6544
H -1.0936 1.4599 1.1728
H 0.2393 -1.7532 2.4035
H 0.0859 0.3528 3.0572
C -0.0097 0.5109 -1.1889
C -0.7791 -0.1292 2.5907
H 3.6632 1.5194 1.1059
H -2.0628 -0.0674 -5.0151
C -0.9611 0.3745 1.1660
H 3.2540 1.2215 2.7975
C 2.2395 -0.0479 1.4497
H 0.3582 -1.0503 0.2450
H 4.2942 0.0747 1.9534
H -1.8723 -0.0709 0.7633
O 1.3971 0.6732 0.7030
H 0.9018 0.3124 -1.7529
C -2.1593 -0.4011 -3.9864
C -1.1572 -0.1816 -1.8945
H -3.1419 -0.1091 -3.6032

Rotational constants (GHz): 1.369, 0.441, 0.370

## COCC[C@H](CCl)OC(C)=O, C7H13ClO3

24
C7H13ClO3
C -2.8170 -1.2438 -1.2102
H 1.0118 -1.6370 2.5423
H -0.6436 -2.1272 2.1325
C 1.5514 -0.3195 0.1431
C -1.9883 -0.9331 -0.0006
H 0.6945 0.8871 -1.4220
O 1.1201 2.0103 0.2536
H -2.5991 -0.5258 -1.9982
Cl 0.9621 -3.3496 0.9354
H 1.8816 -1.1230 -0.5151
C 1.4571 0.9703 -0.6395
H -0.1646 0.1349 1.3554
O -2.4173 -0.6687 1.0933
C 0.3320 -1.8797 1.7299
H -2.5591 -2.2327 -1.5832
H 2.2974 -0.2049 0.9313
H 0.7058 3.9860 0.3275
H 0.1863 3.1862 -1.1726
H 1.9076 3.5378 -0.9034
H 2.4151 1.1872 -1.1253
C 0.9743 3.2409 -0.4153
C 0.2340 -0.7029 0.7826
O -0.6749 -0.9896 -0.2950
H -3.8674 -1.2031 -0.9467

Rotational constants (GHz): 1.021, 0.622, 0.446

## COCC[C@H](F)OC(C)=O, C6H11FO3

21
C6H11FO3
C 2.8292 1.6252 -2.4238
H 0.3962 -1.9544 -0.4268
H -1.9593 -1.4677 0.3278
H 0.9949 -1.0110 0.9438
H 3.6302 1.3812 -1.7286
H 2.9795 2.6171 -2.8331
O -1.2936 -0.3819 1.9510
F -0.9242 -0.0360 -1.5284
C 1.5173 1.5774 -1.7052
H -3.3607 -0.5045 1.9829
C -2.5015 -0.5400 2.6588
C 0.0558 0.1285 -0.5751
H -0.2019 1.0126 -0.0002
H -2.5195 -1.4910 3.1994
C -1.1043 -1.4165 1.0107
O 0.7698 2.4976 -1.5336
H -2.5707 0.2772 3.3704
H -1.0229 -2.3818 1.5225
H 2.8409 0.8801 -3.2157
O 1.2780 0.3155 -1.2426
C 0.1667 -1.1277 0.2457

Rotational constants (GHz): 3.063, 0.567, 0.550